Calculated electron affinities of radicals (isolated molecules, 298.15 K, ±0.5 kcal/mol)

{"radical": "[CH2]C(=O)OC(N)C(=O)NCCN", "anion": "[CH2-]C(=O)OC(N)C(=O)NCCN", "electron_affinity_kcal_per_mol": 55.6}
{"radical": "CC(=O)O[C](N)C(=O)NCCN", "anion": "CC(=O)O[C-](N)C(=O)NCCN", "electron_affinity_kcal_per_mol": 37.4}
{"radical": "CC(=O)OC(N)C(=O)[N]CCN", "anion": "CC(=O)OC(N)C(=O)[N-]CCN", "electron_affinity_kcal_per_mol": 71.5}
{"radical": "[CH2]C(=O)OC(N)C(=O)NCF", "anion": "[CH2-]C(=O)OC(N)C(=O)NCF", "electron_affinity_kcal_per_mol": 54.9}
{"radical": "CC(=O)O[C](N)C(=O)NCF", "anion": "CC(=O)O[C-](N)C(=O)NCF", "electron_affinity_kcal_per_mol": 40.2}
{"radical": "CC(=O)OC(N)C(=O)[N]CF", "anion": "CC(=O)OC(N)C(=O)[N-]CF", "electron_affinity_kcal_per_mol": 78.0}
{"radical": "[CH2]C(=O)OC(N)C(=O)NCN", "anion": "[CH2-]C(=O)OC(N)C(=O)NCN", "electron_affinity_kcal_per_mol": 57.8}
{"radical": "CC(=O)O[C](N)C(=O)NCN", "anion": "CC(=O)O[C-](N)C(=O)NCN", "electron_affinity_kcal_per_mol": 35.0}
{"radical": "CC(=O)OC(N)C(=O)[N]CN", "anion": "CC(=O)OC(N)C(=O)[N-]CN", "electron_affinity_kcal_per_mol": 75.9}
{"radical": "CC(=O)OC(N)C(=O)NC[NH]", "anion": "CC(=O)OC(N)C(=O)NC[NH-]", "electron_affinity_kcal_per_mol": 37.8}
{"radical": "[CH2]C(=O)OC(N)C(=O)NCN(C)C", "anion": "[CH2-]C(=O)OC(N)C(=O)NCN(C)C", "electron_affinity_kcal_per_mol": 49.9}
{"radical": "CC(=O)O[C](N)C(=O)NCN(C)C", "anion": "CC(=O)O[C-](N)C(=O)NCN(C)C", "electron_affinity_kcal_per_mol": 32.0}
{"radical": "CC(=O)OC(N)C(=O)[N]CN(C)C", "anion": "CC(=O)OC(N)C(=O)[N-]CN(C)C", "electron_affinity_kcal_per_mol": 72.7}
{"radical": "[CH2]C(=O)OC(N)C(=O)NCO", "anion": "[CH2-]C(=O)OC(N)C(=O)NCO", "electron_affinity_kcal_per_mol": 54.7}
{"radical": "CC(=O)OC(N)C(=O)[N]CO", "anion": "CC(=O)OC(N)C(=O)[N-]CO", "electron_affinity_kcal_per_mol": 79.6}
{"radical": "CC(=O)OC(N)C(=O)NC[O]", "anion": "CC(=O)OC(N)C(=O)NC[O-]", "electron_affinity_kcal_per_mol": 57.9}
{"radical": "[CH2]C(=O)OC(N)C(=O)NCS", "anion": "[CH2-]C(=O)OC(N)C(=O)NCS", "electron_affinity_kcal_per_mol": 55.0}
{"radical": "CC(=O)O[C](N)C(=O)NCS", "anion": "CC(=O)O[C-](N)C(=O)NCS", "electron_affinity_kcal_per_mol": 41.8}
{"radical": "CC(=O)OC(N)C(=O)[N]CS", "anion": "CC(=O)OC(N)C(=O)[N-]CS", "electron_affinity_kcal_per_mol": 79.6}
{"radical": "CC(=O)OC(N)C(=O)NC[S]", "anion": "CC(=O)OC(N)C(=O)NC[S-]", "electron_affinity_kcal_per_mol": 58.6}